## Electron affinities of radicals (computed, gas phase, 298.15 K, from a machine-learned potential, ±0.6 kcal/mol)

radical: anion | electron affinity (kcal/mol)
- [NH]c1cccc2cc(CN)[nH]c12: [NH-]c1cccc2cc(CN)[nH]c12 | 36.7
- NCC1=Cc2cccc(N)c2[N]1: NCc1cc2cccc(N)c2[n-]1 | 56.1
- NCc1cc2cccc([S])c2[nH]1: NCc1cc2cccc([S-])c2[nH]1 | 55.2
- NCC1=Cc2cccc(S)c2[N]1: NCc1cc2cccc(S)c2[n-]1 | 66.0
- NCc1cccc2c1[N]C(c1ccccc1)=C2: NCc1cccc2cc(-c3ccccc3)[n-]c12 | 64.8
- NCc1cccc2cc(C([O])=O)[nH]c12: NCc1cccc2cc(C(=O)[O-])[nH]c12 | 89.1
- NCc1cccc2c1[N]C(C(=O)O)=C2: NCc1cccc2cc(C(=O)O)[n-]c12 | 71.3
- NCc1cccc2c1[N]C(C(F)(F)F)=C2: NCc1cccc2cc(C(F)(F)F)[n-]c12 | 73.7
- NCc1cccc2c1[N]C(C(N)=O)=C2: NCc1cccc2cc(C(N)=O)[n-]c12 | 70.2
- NCc1cccc2c1[N]C(C1CC1)=C2: NCc1cccc2cc(C3CC3)[n-]c12 | 58.3
- NCc1cccc2cc(C[O])[nH]c12: NCc1cccc2cc(C[O-])[nH]c12 | 59.9
- NCc1cccc2c1[N]C(CO)=C2: NCc1cccc2cc(CO)[n-]c12 | 66.9